**Computed reaction enthalpies from bond strengths (isolated molecules, 298.15 K, bond dissociation enthalpies in kcal/mol, ±0.6 kcal/mol)**

CC(C)c1nc(N(C)C)cs1 + OO -> CC(C)O + CN(C)c1csc(O)n1; broken C-C in CC(C)c1nc(N(C)C)cs1 102.6, O-O in OO 50.1; formed C-O in CC(C)O 95.4, C-O in CN(C)c1csc(O)n1 113.0; ΔH 152.7 - 208.4 = -55.7 kcal/mol